Relaxed molecules: computed positions (Å); atoms in no particular order

atom x y z
H1 -0.88 2.19 -4.57
C2 -0.20 1.29 2.34
C3 0.29 0.75 -0.21
H4 0.33 -0.24 3.80
H5 1.45 0.19 1.47
H6 -0.52 -2.86 2.36
C7 -1.06 1.22 -2.18
C8 1.33 1.35 -2.32
H9 2.40 0.91 -0.52
C10 0.09 1.46 -2.94
H11 0.76 -3.68 0.40
C12 0.40 0.38 1.24
H13 -1.43 -0.01 3.73
O14 -1.01 -2.77 -0.20
H15 -1.86 0.69 -0.28
C16 0.29 -2.69 0.39
H17 2.23 1.52 -2.90
H18 0.45 2.05 2.77
C19 -0.51 0.02 3.15
N20 -0.01 1.75 -4.31
H21 1.10 -2.18 2.29
H22 0.77 2.27 -4.67
C23 0.12 -2.17 1.80
H24 0.92 -2.01 -0.18
H25 -1.43 -0.77 1.36
H26 -1.11 1.76 1.98
C27 1.42 1.00 -0.98
C28 -0.45 -0.77 1.83
H29 -2.03 1.30 -2.64
C30 -0.95 0.87 -0.84
H31 -0.90 -2.82 -1.15

Bonds of each atom but hydrogen, with their lengths:
C2: C12 1.55, H18 1.09, C19 1.54, H26 1.09
C3: C12 1.50, C27 1.39, C30 1.40
C7: C10 1.40, H29 1.08, C30 1.39
C8: C10 1.39, H17 1.08, C27 1.39
C10: C7 1.40, C8 1.39, N20 1.40
C12: C2 1.55, C3 1.50, H5 1.09, C28 1.55
O14: C16 1.43, H31 0.96
C16: H11 1.10, O14 1.43, C23 1.51, H24 1.09
C19: C2 1.54, H4 1.09, H13 1.09, C28 1.54
N20: H1 1.01, C10 1.40, H22 1.00
C23: H6 1.10, C16 1.51, H21 1.10, C28 1.51
C27: C3 1.39, C8 1.39, H9 1.09
C28: C12 1.55, C19 1.54, C23 1.51, H25 1.09
C30: C3 1.40, C7 1.39, H15 1.08

Aromatic bonds: C3:C27, C3:C30, C7:C10, C7:C30, C8:C10, C8:C27

SMILES: Nc1ccc([C@H]2CC[C@@H]2CCO)cc1

Atoms in the order of the SMILES: N20, C10, C7, C30, C3, C12, C2, C19, C28, C23, C16, O14, C27, C8


atom x y z
C1 0.33 -0.96 0.75
H2 -1.08 1.62 -0.05
C3 -1.70 -1.91 1.38
H4 0.72 -1.79 1.33
H5 2.90 1.43 -1.10
H6 -1.57 -2.82 0.78
C7 -0.57 1.40 -0.98
C8 0.86 1.01 -0.74
H9 -1.33 -2.09 2.39
H10 2.21 -0.40 0.21
O11 -1.02 -0.82 0.78
C12 1.17 -0.15 0.10
C13 1.87 1.71 -1.28
H14 -1.12 0.59 -1.45
H15 1.68 2.57 -1.90
H16 -2.75 -1.65 1.42
H17 -0.61 2.28 -1.63

Bonds of each atom but hydrogen, with their lengths:
C1: H4 1.09, O11 1.36, C12 1.34
C3: H6 1.10, H9 1.09, O11 1.42, H16 1.08
C7: H2 1.08, C8 1.50, H14 1.09, H17 1.09
C8: C7 1.50, C12 1.47, C13 1.34
O11: C1 1.36, C3 1.42
C12: C1 1.34, C8 1.47, H10 1.08
C13: H5 1.08, C8 1.34, H15 1.08

Double bonds: C1=C12, C8=C13

C12=C1 Z: C8 and O11 on the same side

SMILES: C=C(C)/C=C\OC

Atoms in the order of the SMILES: C13, C8, C7, C12, C1, O11, C3


atom x y z
H1 3.46 3.34 1.82
H2 2.05 -0.94 -1.12
H3 2.55 1.11 2.16
O4 -2.68 -0.83 -0.47
H5 -3.57 -0.28 -2.80
H6 -4.05 1.03 -1.74
H7 1.38 0.63 -0.76
C8 3.10 1.34 1.26
H9 4.16 2.82 0.19
C10 1.91 -0.21 -0.32
C11 -2.32 -1.53 0.64
H12 -3.10 -2.04 1.19
C13 -4.02 -0.86 -0.81
C14 -4.25 0.00 -2.00
O15 1.36 -1.29 1.77
H16 3.72 -0.64 0.74
C17 1.02 -0.86 0.71
C18 3.25 0.23 0.26
C19 3.60 2.56 1.08
N20 -1.13 -1.61 1.07
H21 -5.28 -0.11 -2.33
O22 -4.83 -1.50 -0.21
H23 3.90 0.55 -0.55
O24 -0.26 -0.91 0.21

Bonds of each atom but hydrogen, with their lengths:
O4: C11 1.36, C13 1.38
C8: H3 1.08, C18 1.50, C19 1.33
C10: H2 1.09, H7 1.09, C17 1.51, C18 1.52
C11: O4 1.36, H12 1.08, N20 1.27
C13: O4 1.38, C14 1.49, O22 1.19
C14: H5 1.09, H6 1.08, C13 1.49, H21 1.09
O15: C17 1.19
C17: C10 1.51, O15 1.19, O24 1.38
C18: C8 1.50, C10 1.52, H16 1.10, H23 1.09
C19: H1 1.08, C8 1.33, H9 1.08
N20: C11 1.27, O24 1.41
O22: C13 1.19
O24: C17 1.38, N20 1.41

Double bonds: C8=C19, C11=N20, C13=O22, O15=C17

N20=C11 Z: O24 and O4 on the same side

SMILES: C=CCCC(=O)O/N=C\OC(C)=O

Atoms in the order of the SMILES: C19, C8, C18, C10, C17, O15, O24, N20, C11, O4, C13, C14, O22


atom x y z
C1 -0.82 -0.25 0.78
H2 0.41 0.34 -1.80
C3 0.53 0.42 -0.72
C4 0.34 -0.91 0.08
C5 -0.68 0.87 0.05
H6 0.10 -1.78 -0.53
H7 1.46 0.94 -0.48
Cl8 -1.56 2.32 -0.04
H9 -1.50 -0.58 1.54
Cl10 1.71 -1.37 1.12

Bonds of each atom but hydrogen, with their lengths:
C1: C4 1.51, C5 1.34, H9 1.07
C3: H2 1.09, C4 1.56, C5 1.50, H7 1.09
C4: C1 1.51, C3 1.56, H6 1.09, Cl10 1.78
C5: C1 1.34, C3 1.50, Cl8 1.70
Cl8: C5 1.70
Cl10: C4 1.78

Double bond: C1=C5

C4 [C@H]: H6, Cl10, C3 anticlockwise seen from C1

SMILES: ClC1=C[C@H](Cl)C1

Atoms in the order of the SMILES: Cl8, C5, C1, C4, Cl10, C3


atom x y z
H1 -2.68 3.13 -3.43
C2 0.36 -0.70 0.12
H3 -0.90 -0.01 -2.72
H4 0.77 -0.87 3.49
O5 -0.41 -0.60 -2.09
O6 3.24 -3.73 2.70
O7 -2.78 3.81 -2.76
C8 -2.17 3.30 -1.61
N9 2.49 -2.84 3.07
C10 1.75 -2.10 2.05
H11 2.61 -3.24 0.45
O12 -1.70 1.43 -2.97
O13 2.31 -2.52 4.24
C14 1.22 -1.74 -0.25
C15 -0.91 1.27 -0.76
H16 -1.37 3.96 -1.27
H17 1.34 -1.98 -1.29
H18 -2.89 3.23 -0.79
C19 0.89 -1.09 2.45
H20 -0.50 0.38 1.77
H21 -0.82 1.78 0.19
C22 -0.36 0.04 -0.93
C23 -1.59 1.93 -1.85
C24 0.19 -0.39 1.47
C25 1.93 -2.44 0.72

Bonds of each atom but hydrogen, with their lengths:
C2: C14 1.40, C22 1.47, C24 1.40
O5: H3 0.99, C22 1.33
O6: N9 1.22
O7: H1 0.96, C8 1.40
C8: O7 1.40, H16 1.09, H18 1.09, C23 1.51
N9: O6 1.22, C10 1.46, O13 1.23
C10: N9 1.46, C19 1.39, C25 1.38
O12: C23 1.23
O13: N9 1.23
C14: C2 1.40, H17 1.07, C25 1.39
C15: H21 1.08, C22 1.36, C23 1.44
C19: H4 1.07, C10 1.39, C24 1.39
C22: C2 1.47, O5 1.33, C15 1.36
C23: C8 1.51, O12 1.23, C15 1.44
C24: C2 1.40, C19 1.39, H20 1.08
C25: C10 1.38, H11 1.08, C14 1.39

Double bonds: N9=O13, O12=C23, C15=C22
Aromatic bonds: C2:C14, C2:C24, C10:C19, C10:C25, C14:C25, C19:C24

C15=C22 Z: C23 and O5 on the same side

SMILES: O=C(/C=C(\O)c1ccc([N+](=O)[O-])cc1)CO

Atoms in the order of the SMILES: O12, C23, C15, C22, O5, C2, C14, C25, C10, N9, O13, O6, C19, C24, C8, O7


atom x y z
C1 1.19 -1.00 -0.48
H2 -1.55 0.95 2.45
H3 1.04 -1.09 -1.55
H4 -2.65 0.93 -1.97
C5 -1.70 1.17 0.46
N6 -1.01 0.99 1.60
O7 1.21 0.23 0.02
O8 1.92 -3.22 2.13
C9 1.37 -2.12 0.23
O10 -2.90 1.41 0.44
H11 0.99 1.18 -1.81
O12 1.27 -1.16 2.32
N13 1.53 -2.16 1.66
C14 -0.91 1.11 -0.82
C15 -1.57 0.98 -1.97
H16 -0.10 0.54 1.61
C17 0.59 1.24 -0.80
H18 0.90 2.18 -0.34
H19 1.44 -3.09 -0.24
H20 -1.05 0.93 -2.92

Bonds of each atom but hydrogen, with their lengths:
C1: H3 1.08, O7 1.33, C9 1.34
C5: N6 1.34, O10 1.22, C14 1.51
N6: H2 1.01, C5 1.34, H16 1.02
O7: C1 1.33, C17 1.44
O8: N13 1.22
C9: C1 1.34, N13 1.44, H19 1.08
O10: C5 1.22
O12: N13 1.23
N13: O8 1.22, C9 1.44, O12 1.23
C14: C5 1.51, C15 1.33, C17 1.51
C15: H4 1.08, C14 1.33, H20 1.08
C17: O7 1.44, H11 1.09, C14 1.51, H18 1.09

Double bonds: C1=C9, C5=O10, O12=N13, C14=C15

C1=C9 Z: O7 and N13 on the same side

SMILES: C=C(CO/C=C\[N+](=O)[O-])C(N)=O

Atoms in the order of the SMILES: C15, C14, C17, O7, C1, C9, N13, O12, O8, C5, N6, O10